Computed forces (±9 kJ/mol/nm), one bond to hydrogen stretched or pressed. Atoms in the order of the SMILES, hydrogens last

molecule,bond,relaxed length (nm),length (nm),"force on H, away from its neighbour (kJ/mol/nm)",energy above the relaxed shape (kJ/mol)
CC/C=C(\[SiH3])C1CC1,Si5–H17,0.1475,0.1624,-1877,15.4
O=C(NCCO)Nc1ccc(C(F)(F)F)cc1,C4–H19,0.1093,0.1311,-3714,50.0